Computed conformers (isolated molecules, atoms numbered as in the SMILES, hydrogens last, ±0.4 kJ/mol)

C[C@H](c1cccnc1)c1ccccc1OCC1CCC1:

| conformer | shape | relative energy (kJ/mol) |
| --- | --- | --- |
| 1 | C1-C2-C3-C4 -73°; C1-C2-C9-C10 13°; C13-C14-O15-C16 5°; C14-O15-C16-C17 174°; O15-C16-C17-C18 171° | 0.00 |
| 2 | C1-C2-C3-C4 179°; C1-C2-C9-C10 -110°; C13-C14-O15-C16 -2°; C14-O15-C16-C17 -175°; O15-C16-C17-C18 177° | 2.81 |
| 3 | C1-C2-C3-C4 9°; C1-C2-C9-C10 -108°; C13-C14-O15-C16 -6°; C14-O15-C16-C17 -172°; O15-C16-C17-C18 74° | 4.96 |
| 4 | C1-C2-C3-C4 166°; C1-C2-C9-C10 95°; C13-C14-O15-C16 4°; C14-O15-C16-C17 176°; O15-C16-C17-C18 -171° | 6.39 |
| 5 | C1-C2-C3-C4 175°; C1-C2-C9-C10 -111°; C13-C14-O15-C16 -38°; C14-O15-C16-C17 -73°; O15-C16-C17-C18 77° | 7.28 |

C[C@H](c1cccnc1)c1nnncc1SCc1ncsn1:

| conformer | shape | relative energy (kJ/mol) |
| --- | --- | --- |
| 1 | C1-C2-C3-C4 -63°; C1-C2-C9-N10 49°; C13-C14-S15-C16 61°; C14-S15-C16-C17 66°; S15-C16-C17-N18 85° | 0.00 |
| 2 | C1-C2-C3-C4 -63°; C1-C2-C9-N10 45°; C13-C14-S15-C16 59°; C14-S15-C16-C17 72°; S15-C16-C17-N18 -73° | 4.40 |
| 3 | C1-C2-C3-C4 105°; C1-C2-C9-N10 20°; C13-C14-S15-C16 39°; C14-S15-C16-C17 51°; S15-C16-C17-N18 62° | 5.02 |
| 4 | C1-C2-C3-C4 113°; C1-C2-C9-N10 27°; C13-C14-S15-C16 -74°; C14-S15-C16-C17 -57°; S15-C16-C17-N18 -74° | 13.07 |

C[C@H](c1cccnn1)[C@H]1CC[C@@H](/C=N/O)[C@H](F)C1:

| conformer | shape | relative energy (kJ/mol) |
| --- | --- | --- |
| 1 | C1-C2-C3-C4 135°; C1-C2-C9-C10 62°; C11-C12-C13-N14 97°; C13-N14-O15-H33 -178°; C2 on C9 axial; C13 on C12 equatorial; F17 on C16 equatorial | 0.00 |
| 2 | C1-C2-C3-C4 -57°; C1-C2-C9-C10 177°; C11-C12-C13-N14 0°; C13-N14-O15-H33 180° | 0.95 |
| 3 | C1-C2-C3-C4 -61°; C1-C2-C9-C10 174°; C11-C12-C13-N14 -1°; C13-N14-O15-H33 180° | 0.96 |
| 4 | C1-C2-C3-C4 137°; C1-C2-C9-C10 56°; C11-C12-C13-N14 0°; C13-N14-O15-H33 180° | 2.20 |
| 5 | C1-C2-C3-C4 -64°; C1-C2-C9-C10 -178°; C11-C12-C13-N14 -118°; C13-N14-O15-H33 -180° | 3.49 |

C[C@H](c1cccnn1)[C@H]1CC[C@@H](/C=N\O)[C@@H](F)C1:

| conformer | shape | relative energy (kJ/mol) |
| --- | --- | --- |
| 1 | C1-C2-C3-C4 -60°; C1-C2-C9-C10 -178°; C11-C12-C13-N14 -74°; C13-N14-O15-H33 -178°; C2 on C9 equatorial; C13 on C12 axial; F17 on C16 equatorial | 0.00 |
| 2 | C1-C2-C3-C4 -20°; C1-C2-C9-C10 -63°; C11-C12-C13-N14 -74°; C13-N14-O15-H33 -177°; C2 on C9 equatorial; C13 on C12 axial; F17 on C16 equatorial | 0.41 |
| 3 | C1-C2-C3-C4 -42°; C1-C2-C9-C10 66°; C11-C12-C13-N14 -73°; C13-N14-O15-H33 -177°; C2 on C9 equatorial; C13 on C12 axial; F17 on C16 equatorial | 1.24 |